Distorted molecules: calculated positions (Å) and forces (kcal/mol/Å, ±0.2); atoms in the order of the SMILES, hydrogens last

CC#C[C@@](N)(O)CC1CC1

Energy above the relaxed shape: 79.0 kcal/mol

C1: at (2.903, 2.097, -1.130); force (90.8, -23.5, 97.3)
C2: at (1.896, 1.073, -1.001); force (-4.0, 21.2, -14.3)
C3: at (0.874, 0.434, -1.070); force (9.0, -37.3, 22.2)
C4: at (-0.169, -0.645, -0.978); force (78.5, -13.3, -137.8)
N5: at (-0.565, -0.761, -2.366); force (-12.8, -38.5, -78.8)
O6: at (0.324, -1.961, -0.708); force (36.8, 51.0, 140.8)
C7: at (-1.245, -0.145, -0.232); force (-49.0, 40.2, 110.9)
C8: at (-0.745, 0.066, 1.245); force (-145.2, -94.8, 15.6)
C9: at (-0.884, -1.192, 2.190); force (-34.8, 173.3, -19.8)
C10: at (-1.945, 0.063, 2.371); force (41.5, -76.5, -87.3)
H11: at (4.063, 1.608, -0.906); force (-73.8, 28.2, -13.9)
H12: at (2.827, 2.909, -0.335); force (-2.8, -26.0, -19.5)
H13: at (3.014, 2.586, -2.024); force (-4.8, 17.9, -55.1)
H14: at (0.215, -1.115, -3.112); force (-51.6, 24.4, 69.3)
H15: at (-1.369, -1.452, -2.429); force (33.1, 24.2, 0.6)
H16: at (0.689, -1.754, 0.341); force (-28.3, -36.9, -91.8)
H17: at (-2.055, -0.838, -0.172); force (-14.2, -15.2, -2.4)
H18: at (-1.670, 0.815, -0.558); force (12.3, -8.9, -9.6)
H19: at (-0.088, 0.791, 1.416); force (69.1, 57.3, 14.9)
H20: at (-0.225, -1.130, 2.940); force (55.0, -14.1, 60.7)
H21: at (-1.207, -2.048, 1.808); force (-30.4, -78.4, -33.7)
H22: at (-2.955, -0.207, 1.988); force (21.5, 13.7, 9.4)
H23: at (-1.850, 0.704, 3.194); force (4.2, 12.1, 22.4)

C/N=C(\N)Cc1ccc(N)cc1

Energy above the relaxed shape: 153.9 kcal/mol

C1: at (-0.556, -1.104, -3.788); force (-228.2, -182.6, -102.6)
N2: at (-0.737, -1.693, -2.576); force (-16.9, 62.4, 157.9)
C3: at (-1.002, -0.717, -1.614); force (-9.8, -147.7, -63.2)
N4: at (-1.178, 0.539, -1.925); force (-104.6, -36.9, 366.7)
C5: at (-1.375, -1.146, -0.235); force (289.1, -86.3, -45.4)
C6: at (-0.386, -0.369, 0.719); force (-70.3, -49.3, -45.1)
C7: at (0.943, -0.618, 0.660); force (118.8, -43.2, -76.1)
C8: at (1.882, 0.038, 1.378); force (-147.1, 72.7, 70.9)
C9: at (1.364, 0.999, 2.354); force (80.1, -4.1, 13.8)
N10: at (2.332, 1.701, 3.185); force (-171.0, 88.3, 32.1)
C11: at (0.055, 1.254, 2.436); force (-73.8, -40.9, -36.1)
C12: at (-0.899, 0.495, 1.598); force (33.5, 66.4, 62.6)
H13: at (-0.494, -2.109, -4.524); force (5.8, 64.7, 27.6)
H14: at (0.182, -0.576, -3.960); force (159.8, 129.7, -35.5)
H15: at (-1.672, -0.704, -4.159); force (66.7, -1.9, 12.7)
H16: at (-0.922, 0.893, -2.614); force (118.4, 147.8, -331.6)
H17: at (-0.995, 1.236, -1.113); force (-18.3, -41.1, -38.1)
H18: at (-2.188, -0.990, 0.138); force (-222.8, 40.5, 72.2)
H19: at (-1.048, -2.296, -0.089); force (-25.0, 58.5, -15.9)
H20: at (1.553, -1.245, -0.169); force (-57.4, 17.9, 37.4)
H21: at (2.843, -0.027, 1.454); force (128.4, -26.8, -13.0)
H22: at (1.961, 2.133, 4.169); force (17.0, -34.8, -82.1)
H23: at (3.139, 1.334, 3.387); force (121.1, -69.7, 17.3)
H24: at (-0.416, 1.871, 3.139); force (-1.1, 24.0, 22.9)
H25: at (-1.955, 0.720, 1.768); force (7.5, -7.7, -9.3)